# Electron affinities of radicals (calculated, isolated molecules, 298.15 K, from a machine-learned potential, ±2 kJ/mol)

radical	anion	electron affinity (kJ/mol)
N#C[C]1CCO1	N#C[C-]1CCO1	97.8
[NH]c1ccc(C2CCO2)cc1	[NH-]c1ccc(C2CCO2)cc1	173.3